**Electron affinities of radicals (calculated, gas phase, 298.15 K, machine-learned potential, ±0.02 eV)**

| radical | anion | electron affinity (eV) |
| --- | --- | --- |
| CC(C)(C)N1CCC(C[NH])C1 | CC(C)(C)N1CCC(C[NH-])C1 | 0.877 |
| CC(C)(C)N1CC[C](C#N)C1 | CC(C)(C)N1CC[C-](C#N)C1 | 1.246 |
| CC(C)(C)C1CCN([S])C1 | CC(C)(C)C1CCN([S-])C1 | 1.300 |
| CC(C)(C)N1CC[C](C(=O)O)C1 | CC(C)(C)N1CC[C-](C(=O)O)C1 | 1.568 |
| CC(C)(C)N1CCC([O])C1 | CC(C)(C)N1CCC([O-])C1 | 2.068 |
| CC(C)(C)N1CCC([S])C1 | CC(C)(C)N1CCC([S-])C1 | 2.192 |
| CC(C)(C)N1CCC(C([O])=O)C1 | CC(C)(C)N1CCC(C(=O)[O-])C1 | 3.498 |